Calculated heats of reaction (isolated molecules, 298.15 K, from a machine-learned potential, ±3 kJ/mol):

reaction: type; reaction enthalpy (kJ/mol)
FC(F)(F)c1ccnc(Cl)c1 + O[N+](=O)[O-] -> O=[N+]([O-])c1c(C(F)(F)F)ccnc1Cl + O: nitration of the aromatic ring with nitric acid; -69.7
FC(F)(F)c1ccncc1 + O[N+](=O)[O-] -> O=[N+]([O-])c1cnccc1C(F)(F)F + O: nitration of the aromatic ring with nitric acid; -84.7
Fc1cc(-c2ccccc2)ccn1 + ClCl -> Fc1cc(-c2ccccc2)c(Cl)cn1 + Cl: chlorination of the aromatic ring; -108.8
Fc1cc(C(F)(F)F)ccn1 + C -> Cc1ccnc(F)c1 + FC(F)F: exchange of groups with methane; 7.7